# Reaction enthalpies from bond strengths, computed (isolated molecules, 298.15 K, bond dissociation enthalpies in kcal/mol, machine-learned potential, ±0.5 kcal/mol)

COCC(OC)OC + Cl → COC(COCCl)OC + [H][H]
Broken: C-H in COCC(OC)OC 96.4, Cl-H in Cl 103.0
Formed: C-Cl in COC(COCCl)OC 83.6, H-H in [H][H] 104.1
ΔH = 199.4 - 187.7 = 11.7 kcal/mol